# Acidities (calculated, gas phase, 298.15 K, ±0.02 eV)

## CC(C=O)CCC(=O)O

ion formed: atom; deprotonation enthalpy (eV)
- CC(C=O)CCC(=O)[O-]: O; 14.672
- CC(C=O)C[CH-]C(=O)O: C; 15.599

## CC(C=O)CF

- C[C-](C=O)CF: C; 15.283